**Tautomeric equilibria (calculated, isolated molecules, 298.15 K, machine-learned potential, ±0.03 eV)**

| tautomer A | tautomer B | ΔH (A to B) (eV) | ΔG (A to B) (eV) | B at equilibrium (%) |
| --- | --- | --- | --- | --- |
| Nc1ccc(C=C(O)Oc2ccccc2)cc1 | Nc1ccc(CC(=O)Oc2ccccc2)cc1 | -0.904 | -0.906 | >99 |
| OC(=CC1CCC1)Oc1ccccc1 | O=C(CC1CCC1)Oc1ccccc1 | -1.093 | -1.104 | >99 |
| OCCC=C(O)Oc1ccccc1 | O=C(CCCO)Oc1ccccc1 | -0.970 | -0.979 | >99 |